Relaxed molecules, calculated positions (Å). Atoms in the order of the SMILES, hydrogens last

CN(C)[C@H]1O[C@H]1CC(=O)O

atom x y z
C1 -0.44 -2.57 0.27
N2 -0.41 -1.15 0.00
C3 -1.70 -0.68 -0.49
C4 -0.06 -0.43 1.17
O5 1.29 -0.55 1.59
C6 0.84 0.72 1.09
C7 1.46 1.14 -0.21
C8 0.70 2.28 -0.84
O9 -0.38 2.68 -0.49
O10 1.37 2.80 -1.88
H11 -1.20 -2.84 1.01
H12 -0.65 -3.11 -0.65
H13 0.54 -2.89 0.64
H14 -1.93 -1.18 -1.43
H15 -2.51 -0.89 0.22
H16 -1.66 0.40 -0.66
H17 -0.77 -0.47 2.00
H18 0.76 1.49 1.85
H19 2.50 1.44 -0.07
H20 1.45 0.30 -0.90
H21 0.80 3.50 -2.24

N#CCC1=CCC[C@H]1c1ccc([N+](=O)[O-])cc1

atom x y z
N1 1.47 2.05 -2.89
C2 1.83 1.25 -2.14
C3 2.23 0.21 -1.19
C4 1.27 -0.94 -1.22
C5 1.56 -2.21 -1.47
C6 0.33 -3.07 -1.51
C7 -0.75 -2.16 -0.89
C8 -0.22 -0.72 -1.05
C9 -0.56 0.20 0.09
C10 -0.14 -0.09 1.39
C11 -0.42 0.76 2.45
C12 -1.15 1.92 2.19
N13 -1.45 2.82 3.30
O14 -1.05 2.51 4.41
O15 -2.09 3.83 3.05
C16 -1.58 2.24 0.91
C17 -1.28 1.38 -0.13
H18 3.24 -0.12 -1.43
H19 2.26 0.67 -0.19
H20 2.55 -2.59 -1.68
H21 0.09 -3.34 -2.54
H22 0.44 -4.01 -0.96
H23 -1.73 -2.29 -1.34
H24 -0.84 -2.38 0.18
H25 -0.61 -0.27 -1.97
H26 0.44 -0.99 1.57
H27 -0.10 0.55 3.45
H28 -2.13 3.16 0.76
H29 -1.60 1.63 -1.14

C[S@](=O)c1ccc(-c2ccccc2)o1

atom x y z
C1 -0.33 -3.92 -0.69
S2 -1.51 -3.02 -1.70
O3 -1.32 -3.46 -3.10
C4 -0.68 -1.46 -1.60
C5 -0.12 -0.71 -2.57
C6 0.33 0.48 -1.93
C7 -0.01 0.37 -0.61
C8 0.16 1.24 0.55
C9 0.89 2.43 0.43
C10 1.05 3.27 1.52
C11 0.49 2.93 2.75
C12 -0.24 1.76 2.87
C13 -0.41 0.92 1.78
O14 -0.64 -0.83 -0.40
H15 0.64 -3.89 -1.18
H16 -0.29 -3.46 0.30
H17 -0.69 -4.94 -0.61
H18 -0.04 -0.99 -3.61
H19 0.82 1.32 -2.38
H20 1.34 2.69 -0.52
H21 1.62 4.18 1.41
H22 0.61 3.59 3.60
H23 -0.69 1.50 3.82
H24 -0.98 0.00 1.88

CCC(=O)C(=O)CC(C)=O

atom x y z
C1 -0.07 3.17 1.01
C2 -0.90 2.11 0.32
C3 -0.44 0.72 0.64
O4 0.49 0.45 1.36
C5 -1.24 -0.44 0.02
O6 -2.38 -0.27 -0.33
C7 -0.51 -1.75 -0.07
C8 0.68 -1.61 -1.00
C9 1.65 -2.76 -1.03
O10 0.81 -0.62 -1.68
H11 -0.43 4.16 0.74
H12 0.98 3.09 0.72
H13 -0.12 3.06 2.09
H14 -1.96 2.17 0.58
H15 -0.86 2.20 -0.77
H16 -0.17 -2.06 0.92
H17 -1.19 -2.51 -0.46
H18 2.39 -2.60 -1.81
H19 1.12 -3.70 -1.20
H20 2.14 -2.83 -0.06

OCCBr

atom x y z
O1 0.60 1.47 0.25
C2 0.32 0.15 0.65
C3 -0.09 -0.74 -0.50
Br4 -1.77 -0.10 -1.27
H5 -0.20 1.83 -0.15
H6 -0.45 0.12 1.43
H7 1.24 -0.25 1.07
H8 0.63 -0.71 -1.31
H9 -0.28 -1.76 -0.18

CC(=O)C[C@H](N)C(=O)NC[S@](C)=O

atom x y z
C1 -1.64 -0.67 2.71
C2 -0.45 0.05 2.15
O3 0.69 -0.26 2.45
C4 -0.75 1.20 1.22
C5 0.46 1.79 0.49
N6 0.14 3.13 0.02
C7 0.86 0.85 -0.64
O8 0.53 1.06 -1.80
N9 1.60 -0.23 -0.27
C10 1.73 -1.33 -1.16
S11 0.12 -2.31 -1.21
C12 -0.40 -1.81 -2.85
O13 -0.78 -1.63 -0.24
H14 -1.98 -1.35 1.93
H15 -2.45 0.01 2.94
H16 -1.35 -1.24 3.59
H17 -1.20 2.00 1.82
H18 -1.51 0.87 0.50
H19 1.28 1.86 1.21
H20 0.98 3.58 -0.30
H21 -0.45 3.04 -0.80
H22 1.63 -0.41 0.72
H23 1.95 -1.00 -2.17
H24 2.49 -2.02 -0.80
H25 -1.37 -2.26 -3.02
H26 -0.44 -0.72 -2.89
H27 0.32 -2.20 -3.57

C=C(C)[C@H]1C(=O)OC[C@@H]1C(F)(F)F

atom x y z
C1 -0.22 2.56 0.24
C2 -0.58 1.36 -0.22
C3 -1.33 1.17 -1.50
C4 -0.25 0.12 0.57
C5 -1.49 -0.70 0.94
O6 -2.58 -0.30 1.20
O7 -1.17 -2.02 0.94
C8 0.21 -2.21 0.61
C9 0.63 -0.93 -0.10
C10 2.11 -0.67 0.00
F11 2.80 -1.71 -0.47
F12 2.50 -0.48 1.27
F13 2.47 0.41 -0.70
H14 -0.46 3.45 -0.31
H15 0.31 2.67 1.17
H16 -2.28 0.66 -1.33
H17 -1.54 2.13 -1.96
H18 -0.76 0.58 -2.22
H19 0.20 0.41 1.52
H20 0.78 -2.36 1.53
H21 0.28 -3.10 -0.01
H22 0.39 -1.00 -1.17

C/N=C/CO

atom x y z
C1 1.28 1.23 -0.85
N2 0.39 0.12 -0.59
C3 -0.22 0.09 0.52
C4 -1.14 -1.05 0.82
O5 -1.20 -1.98 -0.22
H6 2.28 0.85 -1.04
H7 1.31 1.95 -0.03
H8 0.95 1.74 -1.76
H9 -0.11 0.87 1.28
H10 -0.80 -1.54 1.75
H11 -2.14 -0.65 1.02
H12 -0.60 -1.63 -0.91